Tautomeric equilibria (computed, isolated molecules, 298.15 K, ±3 kJ/mol):

tautomer A	tautomer B	ΔH (A to B) (kJ/mol)	ΔG (A to B) (kJ/mol)
CC(=O)OC(Cc1cccs1)S(C)=O	C=C(O)OC(Cc1cccs1)S(C)=O	98	102